# Bond dissociation enthalpies, computed (gas phase, 298.15 K, machine-learned potential, ±0.02 eV)

## CC(CCCO)C(C)(C)C

| bond | radicals formed | bond dissociation enthalpy (eV) |
| --- | --- | --- |
| C-C | C[CH]CCCO + tert-butyl radical (C[C](C)C) | 3.533 |
| C-C | C[C](C)C(C)CCCO + methyl radical ([CH3]) | 3.667 |
| C-C | C[CH]C(C)(C)C + [CH2]CCO | 3.692 |
| C-C | [CH2]CC(C)C(C)(C)C + [CH2]O | 3.704 |
| C-C | methyl radical ([CH3]) + CC(C)(C)[CH]CCCO | 3.715 |
| C-C | [CH2]C(C)C(C)(C)C + [CH2]CO | 3.799 |
| C-O | [CH2]CCC(C)C(C)(C)C + hydroxyl radical ([OH]) | 4.071 |
| C-H | CC(CC[CH]O)C(C)(C)C + hydrogen atom ([H]) | 4.118 |
| C-H | C[C](CCCO)C(C)(C)C + hydrogen atom ([H]) | 4.181 |
| C-H | CC([CH]CCO)C(C)(C)C + hydrogen atom ([H]) | 4.232 |
| C-H | CC(C[CH]CO)C(C)(C)C + hydrogen atom ([H]) | 4.261 |
| C-H | [CH2]C(CCCO)C(C)(C)C + hydrogen atom ([H]) | 4.334 |
| C-H | [CH2]C(C)(C)C(C)CCCO + hydrogen atom ([H]) | 4.396 |
| O-H | CC(CCC[O])C(C)(C)C + hydrogen atom ([H]) | 4.525 |

## C=CCC(c1ccccc1)S(C)=O

| bond | radicals formed | bond dissociation enthalpy (eV) |
| --- | --- | --- |
| C-S | C=CC[CH]c1ccccc1 + C[S]=O | 1.897 |
| C-S | C=CCC([S]=O)c1ccccc1 + methyl radical ([CH3]) | 2.394 |
| C-C | allyl radical ([CH2]C=C) + CS(=O)[CH]c1ccccc1 | 2.870 |
| C-H | C=C[CH]C(c1ccccc1)S(C)=O + hydrogen atom ([H]) | 3.722 |
| C-H | C=CC[C](c1ccccc1)S(C)=O + hydrogen atom ([H]) | 3.876 |
| C-C | vinyl radical ([CH]=C) + [CH2]C(c1ccccc1)S(C)=O | 4.331 |
| C-H | [CH2]S(=O)C(CC=C)c1ccccc1 + hydrogen atom ([H]) | 4.384 |
| C-C | C=CC[CH]S(C)=O + phenyl radical ([c]1ccccc1) | 4.451 |
| C-H | C=[C]CC(c1ccccc1)S(C)=O + hydrogen atom ([H]) | 4.698 |
| C-H | [CH]=CCC(c1ccccc1)S(C)=O + hydrogen atom ([H]) | 4.826 |
| C-H | C=CCC(c1[c]cccc1)S(C)=O + hydrogen atom ([H]) | 4.882 |
| C-H | C=CCC(c1c[c]ccc1)S(C)=O + hydrogen atom ([H]) | 4.892 |
| C-H | C=CCC(c1cc[c]cc1)S(C)=O + hydrogen atom ([H]) | 4.898 |